## Deprotonation enthalpies (calculated, gas phase, 298.15 K, from a machine-learned potential, ±0.5 kcal/mol)

### C=CN1CCC(CN)C1

| ion formed | atom | deprotonation enthalpy (kcal/mol) |
| --- | --- | --- |
| C=CN1CCC(C[NH-])C1 | N | 389.1 |

### C=CN1CCC(CO)C1

| ion formed | atom | deprotonation enthalpy (kcal/mol) |
| --- | --- | --- |
| C=CN1CCC(C[O-])C1 | O | 369.3 |

### C=CN1CCC(N)C1

| ion formed | atom | deprotonation enthalpy (kcal/mol) |
| --- | --- | --- |
| C=CN1CCC([NH-])C1 | N | 386.7 |

### C=CN1CCC(S)C1

| ion formed | atom | deprotonation enthalpy (kcal/mol) |
| --- | --- | --- |
| C=CN1CCC([S-])C1 | S | 345.8 |

### CC(=O)C1CCN(C)C1

| ion formed | atom | deprotonation enthalpy (kcal/mol) |
| --- | --- | --- |
| [CH2-]C(=O)C1CCN(C)C1 | C | 364.1 |
| CC(=O)[C-]1CCN(C)C1 | C | 366.0 |

### CC(=O)C1CCN(S)C1

| ion formed | atom | deprotonation enthalpy (kcal/mol) |
| --- | --- | --- |
| CC(=O)C1CCN([S-])C1 | S | 346.6 |
| [CH2-]C(=O)C1CCN(S)C1 | C | 359.5 |
| CC(=O)[C-]1CCN(S)C1 | C | 361.0 |